Distorted molecules, calculated positions (Å) and forces (eV/Å, ±0.009). Atoms in the order of the SMILES, hydrogens last

## CC#CC1=CCC[C@@H]1CCO

Energy above the relaxed shape: 0.779 eV

{"atoms": ["C", "C", "C", "C", "C", "C", "C", "C", "C", "C", "O", "H", "H", "H", "H", "H", "H", "H", "H", "H", "H", "H", "H", "H", "H"],
 "positions": [[-3.516, -0.973, 2.256], [-2.216, -1.005, 1.596], [-1.133, -1.049, 1.059], [0.128, -1.044, 0.399], [1.103, -1.956, 0.539], [2.262, -1.669, -0.373], [2.009, -0.213, -0.798], [0.497, 0.012, -0.627], [0.125, 1.427, -0.21], [0.52, 2.473, -1.237], [0.109, 2.243, -2.528], [-3.924, 0.036, 2.26], [-3.432, -1.31, 3.287], [-4.224, -1.624, 1.745], [1.04, -2.821, 1.182], [3.23, -1.802, 0.112], [2.241, -2.348, -1.231], [2.354, 0.003, -1.807], [2.539, 0.453, -0.112], [-0.024, -0.217, -1.562], [-0.953, 1.483, -0.029], [0.615, 1.665, 0.739], [1.593, 2.442, -1.418], [0.277, 3.472, -0.865], [-1.032, 2.313, -2.397]],
 "forces": [[-0.008, -0.008, -0.001], [-0.023, 0.007, 0.006], [0.02, -0.008, -0.01], [0.024, -0.014, 0.008], [-0.024, 0.037, -0.032], [0.006, -0.004, 0.001], [0.004, 0.004, 0.037], [-0.009, -0.023, -0.004], [-0.091, -0.041, -0.091], [1.975, 0.123, 1.022], [-6.865, 0.174, -0.414], [0.0, -0.004, 0.0], [0.001, 0.001, 0.002], [0.004, 0.006, 0.001], [0.0, -0.014, 0.018], [-0.006, -0.003, -0.002], [0.003, 0.004, 0.001], [0.001, 0.008, -0.013], [-0.01, -0.003, -0.016], [0.004, -0.002, -0.001], [-0.049, -0.013, 0.004], [-0.022, 0.04, -0.043], [0.424, 0.154, 0.819], [-0.141, 0.044, -0.094], [4.783, -0.464, -1.197]]}

## N[C@@H]1C=CCC[C@H]1C(F)F

Energy above the relaxed shape: 0.597 eV

{"atoms": ["N", "C", "C", "C", "C", "C", "C", "C", "F", "F", "H", "H", "H", "H", "H", "H", "H", "H", "H", "H", "H"],
 "positions": [[-1.705, 1.392, -0.777], [-0.422, 1.007, -0.18], [0.73, 1.09, -1.148], [1.652, 0.139, -1.304], [1.693, -1.104, -0.466], [0.818, -0.965, 0.773], [-0.6, -0.481, 0.297], [-1.516, -0.42, 1.546], [-1.732, -1.702, 1.958], [-0.992, 0.247, 2.615], [-1.83, 0.896, -1.653], [-1.706, 2.378, -1.004], [-0.245, 1.698, 0.649], [0.765, 1.982, -1.766], [2.417, 0.263, -2.062], [1.365, -1.959, -1.065], [2.724, -1.317, -0.179], [1.293, -0.285, 1.482], [0.701, -1.927, 1.272], [-0.989, -1.04, -0.385], [-2.476, 0.03, 1.308]],
 "forces": [[-0.03, 0.214, -0.081], [-0.437, -1.091, -0.637], [0.001, 0.095, -0.013], [0.033, -0.011, -0.017], [0.15, -0.052, 0.057], [-0.825, -0.534, -0.885], [3.945, 5.675, 7.011], [-0.249, -0.523, -1.012], [-0.095, -0.099, 0.216], [0.223, -0.133, -0.571], [0.004, 0.034, -0.003], [-0.04, 0.04, -0.035], [-0.046, -0.363, 0.167], [0.021, 0.013, -0.011], [-0.008, -0.005, 0.008], [0.014, -0.007, 0.002], [0.039, 0.005, -0.025], [-0.376, 0.174, -0.101], [0.111, -0.033, 0.02], [-2.405, -3.449, -4.218], [-0.027, 0.05, 0.128]]}

## CP(C)/C(CC(C)(C)C)=N\O

Energy above the relaxed shape: 1.369 eV

{"atoms": ["C", "P", "C", "C", "C", "C", "C", "C", "C", "N", "O", "H", "H", "H", "H", "H", "H", "H", "H", "H", "H", "H", "H", "H", "H", "H", "H", "H", "H"],
 "positions": [[1.613, -1.194, -1.609], [-0.119, -0.963, -1.986], [-0.507, -2.687, -2.311], [-0.692, -0.752, -0.231], [0.142, -0.225, 0.908], [0.19, 1.307, 1.097], [0.739, 1.896, -0.115], [-1.213, 1.814, 1.369], [1.061, 1.532, 2.289], [-1.954, -1.022, 0.093], [-2.725, -1.317, -0.96], [1.869, -1.974, -0.824], [2.22, -0.257, -1.291], [2.268, -1.428, -2.601], [0.142, -2.972, -3.129], [-0.375, -3.36, -1.514], [-1.518, -2.75, -2.627], [-0.335, -0.743, 1.862], [1.15, -0.614, 0.865], [0.248, 1.726, -1.047], [1.79, 1.652, -0.216], [0.838, 2.992, 0.08], [-1.849, 1.705, 0.51], [-1.706, 1.355, 2.236], [-1.231, 2.923, 1.559], [1.127, 2.633, 2.547], [0.63, 1.077, 3.246], [1.999, 1.205, 2.189], [-3.576, -1.484, -0.653]],
 "forces": [[4.659, 0.359, -0.778], [-0.26, 1.021, 0.617], [-0.027, 0.246, -0.918], [-2.307, -0.541, 0.01], [-1.451, -1.769, 1.954], [-1.579, -2.088, 0.915], [2.071, 2.862, -0.116], [-0.429, 1.552, 0.597], [-3.458, 2.627, 2.887], [2.814, 1.174, 1.379], [1.454, -0.182, -2.862], [-0.441, 0.677, -1.042], [-1.502, -1.222, -0.275], [-1.833, 0.054, 2.06], [0.083, -0.169, -0.227], [0.36, -0.717, 1.2], [-0.828, -0.136, -0.397], [0.902, 1.213, -1.667], [0.309, -0.017, -0.163], [-0.597, -0.182, -0.441], [0.242, -0.538, -0.235], [-0.495, -0.426, -0.513], [-0.334, -0.374, -0.408], [0.294, -0.107, -0.295], [0.361, -0.868, -0.049], [-0.074, -0.993, -0.448], [0.414, 0.347, -1.385], [3.655, -1.443, -0.585], [-2.005, -0.36, 1.182]]}